Calculated enthalpies of homolysis (isolated molecules, 298.15 K, ±0.02 eV):

**CC(=O)NNC(N)=S**

| bond | radicals formed | enthalpy of homolysis (eV) |
| --- | --- | --- |
| C-C | [CH3] (methyl radical) + NC(=S)NN[C]=O | 3.975 |
| C-N | C[C]=O (acetyl radical) + [NH]NC(N)=S | 3.160 |
| N-N | CC([NH])=O + [NH]C(N)=S | 2.946 |
| C-N | CC(=O)N[NH] + N[C]=S | 3.135 |
| C-N | CC(=O)NN[C]=S + [NH2] (amino radical) | 4.058 |
| C-H | [CH2]C(=O)NNC(N)=S + [H] (hydrogen atom) | 4.258 |
| N-H | CC(=O)[N]NC(N)=S + [H] (hydrogen atom) | 3.413 |
| N-H | CC(=O)N[N]C(N)=S + [H] (hydrogen atom) | 3.383 |
| N-H | CC(=O)NNC([NH])=S + [H] (hydrogen atom) | 4.259 |

**CC(=O)ONC(=S)Nc1ccc([N+](=O)[O-])cc1**

| bond | radicals formed | enthalpy of homolysis (eV) |
| --- | --- | --- |
| C-C | [CH3] (methyl radical) + O=[C]ONC(=S)Nc1ccc([N+](=O)[O-])cc1 | 4.147 |
| C-O | C[C]=O (acetyl radical) + [O]NC(=S)Nc1ccc([N+](=O)[O-])cc1 | 2.720 |
| N-O | CC([O])=O + [NH]C(=S)Nc1ccc([N+](=O)[O-])cc1 | 1.939 |
| C-N | CC(=O)O[NH] + O=[N+]([O-])c1ccc(N[C]=S)cc1 | 3.180 |
| C-N | CC(=O)ON[C]=S + [NH]c1ccc([N+](=O)[O-])cc1 | 3.390 |
| C-N | CC(=O)ONC([NH])=S + O=[N+]([O-])c1cc[c]cc1 | 4.153 |
| C-H | [CH2]C(=O)ONC(=S)Nc1ccc([N+](=O)[O-])cc1 + [H] (hydrogen atom) | 4.282 |
| N-H | CC(=O)O[N]C(=S)Nc1ccc([N+](=O)[O-])cc1 + [H] (hydrogen atom) | 3.851 |
| N-H | CC(=O)ONC(=S)[N]c1ccc([N+](=O)[O-])cc1 + [H] (hydrogen atom) | 4.031 |
| C-H | CC(=O)ONC(=S)Nc1[c]cc([N+](=O)[O-])cc1 + [H] (hydrogen atom) | 4.692 |
| C-H | CC(=O)ONC(=S)Nc1c[c]c([N+](=O)[O-])cc1 + [H] (hydrogen atom) | 5.013 |
| C-N | CC(=O)ONC(=S)Nc1cc[c]cc1 + O=[N+][O-] | 3.213 |